Computed electron affinities of radicals (gas phase, 298.15 K, ±0.6 kcal/mol):

radical                     anion                        electron affinity (kcal/mol)
[NH]Cc1cnc(Br)nc1           [NH-]Cc1cnc(Br)nc1           37.5
COC(=O)[CH]C(CC#N)OC(C)=O   COC(=O)[CH-]C(CC#N)OC(C)=O   58.8
[CH2]C(=O)OC(CC#N)CC(=O)OC  [CH2-]C(=O)OC(CC#N)CC(=O)OC  52.2